Conformers, calculated (gas phase, atoms numbered as in the SMILES, hydrogens last, machine-learned potential, ±0.004 eV)

COC(=O)[C@H]1CC[C@@H](NO)CC1:

conformer: shape | relative energy (eV)
1: C1-O2-C3-O4 1°; O2-C3-C5-C6 67°; C7-C8-N9-O10 -73°; C8-N9-O10-H23 127°; C3 on C5 equatorial; N9 on C8 axial | 0.000
2: C1-O2-C3-O4 0°; O2-C3-C5-C6 -63°; C7-C8-N9-O10 178°; C8-N9-O10-H23 125°; C3 on C5 equatorial; N9 on C8 axial | 0.055
3: C1-O2-C3-O4 1°; O2-C3-C5-C6 72°; C7-C8-N9-O10 55°; C8-N9-O10-H23 127°; C3 on C5 equatorial; N9 on C8 axial | 0.137
4: C1-O2-C3-O4 1°; O2-C3-C5-C6 70°; C7-C8-N9-O10 -78°; C8-N9-O10-H23 129° | 0.169
5: C1-O2-C3-O4 1°; O2-C3-C5-C6 67°; C7-C8-N9-O10 -77°; C8-N9-O10-H23 126° | 0.216

COC(=O)[C@H]1CC[C@H](NO)CC1:

1: C1-O2-C3-O4 1°; O2-C3-C5-C6 81°; C7-C8-N9-O10 55°; C8-N9-O10-H23 125°; C3 on C5 equatorial; N9 on C8 equatorial | 0.000
2: C1-O2-C3-O4 1°; O2-C3-C5-C6 82°; C7-C8-N9-O10 -179°; C8-N9-O10-H23 -126°; C3 on C5 equatorial; N9 on C8 equatorial | 0.003
3: C1-O2-C3-O4 1°; O2-C3-C5-C6 103°; C7-C8-N9-O10 -178°; C8-N9-O10-H23 -125°; C3 on C5 equatorial; N9 on C8 equatorial | 0.006
4: C1-O2-C3-O4 1°; O2-C3-C5-C6 77°; C7-C8-N9-O10 -71°; C8-N9-O10-H23 125°; C3 on C5 equatorial; N9 on C8 equatorial | 0.014
5: C1-O2-C3-O4 0°; O2-C3-C5-C6 -63°; C7-C8-N9-O10 55°; C8-N9-O10-H23 125°; C3 on C5 equatorial; N9 on C8 equatorial | 0.029

COC(=O)[C@H]1CC[C@@H](NS(=O)(=O)[C@@H]2CSc3c(C)coc3C2)CC1:

1: C1-O2-C3-O4 0°; O2-C3-C5-C6 55°; C7-C8-N9-S10 -81°; C8-N9-S10-O11 142°; N9-S10-C13-C14 61°; C3 on C5 axial; N9 on C8 equatorial | 0.000
2: C1-O2-C3-O4 0°; O2-C3-C5-C6 53°; C7-C8-N9-S10 -81°; C8-N9-S10-O11 140°; N9-S10-C13-C14 60°; C3 on C5 axial; N9 on C8 equatorial | 0.000
3: C1-O2-C3-O4 -1°; O2-C3-C5-C6 148°; C7-C8-N9-S10 -86°; C8-N9-S10-O11 9°; N9-S10-C13-C14 60°; C3 on C5 equatorial; N9 on C8 axial | 0.043
4: C1-O2-C3-O4 1°; O2-C3-C5-C6 77°; C7-C8-N9-S10 -153°; C8-N9-S10-O11 -137°; N9-S10-C13-C14 -63°; C3 on C5 equatorial; N9 on C8 axial | 0.055
5: C1-O2-C3-O4 1°; O2-C3-C5-C6 -46°; C7-C8-N9-S10 -152°; C8-N9-S10-O11 -7°; N9-S10-C13-C14 69°; C3 on C5 equatorial; N9 on C8 axial | 0.098

COC(=O)[C@@H]1CC[C@@](OC(F)F)(C(F)F)[C@H](Cl)C1:

1: C1-O2-C3-O4 1°; O2-C3-C5-C6 -59°; C7-C8-O9-C10 64°; C8-O9-C10-F11 98°; C7-C8-C13-F14 66°; C3 on C5 equatorial; O9 on C8 axial; C13 on C8 equatorial; Cl17 on C16 equatorial | 0.000
2: C1-O2-C3-O4 0°; O2-C3-C5-C6 96°; C7-C8-O9-C10 64°; C8-O9-C10-F11 98°; C7-C8-C13-F14 67°; C3 on C5 equatorial; O9 on C8 axial; C13 on C8 equatorial; Cl17 on C16 equatorial | 0.023
3: C1-O2-C3-O4 0°; O2-C3-C5-C6 -65°; C7-C8-O9-C10 -173°; C8-O9-C10-F11 -68°; C7-C8-C13-F14 -54°; C3 on C5 equatorial; O9 on C8 axial; C13 on C8 equatorial; Cl17 on C16 equatorial | 0.048
4: C1-O2-C3-O4 0°; O2-C3-C5-C6 61°; C7-C8-O9-C10 76°; C8-O9-C10-F11 -52°; C7-C8-C13-F14 -46°; C3 on C5 equatorial; O9 on C8 axial; C13 on C8 equatorial; Cl17 on C16 equatorial | 0.061
5: C1-O2-C3-O4 1°; O2-C3-C5-C6 -165°; C7-C8-O9-C10 -178°; C8-O9-C10-F11 -43°; C7-C8-C13-F14 58°; C3 on C5 equatorial; O9 on C8 axial; C13 on C8 equatorial; Cl17 on C16 equatorial | 0.119

COC(=O)[C@@H]1CC[C@](OC(F)F)(C(F)F)[C@@H](Cl)C1:

1: C1-O2-C3-O4 -1°; O2-C3-C5-C6 -84°; C7-C8-O9-C10 174°; C8-O9-C10-F11 101°; C7-C8-C13-F14 63°; C3 on C5 equatorial; O9 on C8 equatorial; C13 on C8 axial; Cl17 on C16 axial | 0.000
2: C1-O2-C3-O4 0°; O2-C3-C5-C6 -59°; C7-C8-O9-C10 -31°; C8-O9-C10-F11 87°; C7-C8-C13-F14 -63°; C3 on C5 equatorial; O9 on C8 equatorial; C13 on C8 axial; Cl17 on C16 axial | 0.009
3: C1-O2-C3-O4 0°; O2-C3-C5-C6 -175°; C7-C8-O9-C10 -32°; C8-O9-C10-F11 88°; C7-C8-C13-F14 -64°; C3 on C5 equatorial; O9 on C8 equatorial; C13 on C8 axial; Cl17 on C16 axial | 0.019
4: C1-O2-C3-O4 0°; O2-C3-C5-C6 -176°; C7-C8-O9-C10 19°; C8-O9-C10-F11 166°; C7-C8-C13-F14 -71°; C3 on C5 equatorial; O9 on C8 equatorial; C13 on C8 axial; Cl17 on C16 axial | 0.024
5: C1-O2-C3-O4 -1°; O2-C3-C5-C6 -83°; C7-C8-O9-C10 176°; C8-O9-C10-F11 76°; C7-C8-C13-F14 -65° | 0.096

COC(=O)[C@@H]1CC[C@](OC(F)F)(C(F)F)[C@H](Cl)C1:

1: C1-O2-C3-O4 1°; O2-C3-C5-C6 -172°; C7-C8-O9-C10 -64°; C8-O9-C10-F11 148°; C7-C8-C13-F14 46°; C3 on C5 equatorial; O9 on C8 equatorial; C13 on C8 axial; Cl17 on C16 equatorial | 0.000
2: C1-O2-C3-O4 0°; O2-C3-C5-C6 -63°; C7-C8-O9-C10 25°; C8-O9-C10-F11 66°; C7-C8-C13-F14 -70°; C3 on C5 equatorial; O9 on C8 equatorial; C13 on C8 axial; Cl17 on C16 equatorial | 0.020
3: C1-O2-C3-O4 -1°; O2-C3-C5-C6 63°; C7-C8-O9-C10 25°; C8-O9-C10-F11 66°; C7-C8-C13-F14 47°; C3 on C5 equatorial; O9 on C8 equatorial; C13 on C8 axial; Cl17 on C16 equatorial | 0.045
4: C1-O2-C3-O4 0°; O2-C3-C5-C6 132°; C7-C8-O9-C10 92°; C8-O9-C10-F11 -64°; C7-C8-C13-F14 -69°; C3 on C5 equatorial; O9 on C8 equatorial; C13 on C8 axial; Cl17 on C16 equatorial | 0.048
5: C1-O2-C3-O4 0°; O2-C3-C5-C6 -65°; C7-C8-O9-C10 169°; C8-O9-C10-F11 -70°; C7-C8-C13-F14 -64°; C3 on C5 equatorial; O9 on C8 equatorial; C13 on C8 axial; Cl17 on C16 equatorial | 0.112